# Conformers (computed, isolated molecules, atoms numbered as in the SMILES, hydrogens last, ±0.4 kJ/mol)

## CP(C)[C@H]1C=C[C@@H](CCO)C=C1

conformer: shape | relative energy (kJ/mol)
1: C1-P2-C4-C5 173°; C6-C7-C8-C9 70°; C7-C8-C9-O10 -72°; C8-C9-O10-H27 102° | 0.00
2: C1-P2-C4-C5 58°; C6-C7-C8-C9 63°; C7-C8-C9-O10 -73°; C8-C9-O10-H27 64° | 3.56
3: C1-P2-C4-C5 -74°; C6-C7-C8-C9 -175°; C7-C8-C9-O10 58°; C8-C9-O10-H27 179° | 4.28
4: C1-P2-C4-C5 -177°; C6-C7-C8-C9 -59°; C7-C8-C9-O10 -61°; C8-C9-O10-H27 68° | 7.04
5: C1-P2-C4-C5 54°; C6-C7-C8-C9 64°; C7-C8-C9-O10 180°; C8-C9-O10-H27 180° | 7.26

## O=C(/C=C/C[N+](=O)[O-])C[N+](=O)[O-]

1: O1-C2-C3-C4 166°; C3-C4-C5-N6 123°; C4-C5-N6-O7 11°; O1-C2-C9-N10 126°; C2-C9-N10-O11 -52° | 0.00
2: O1-C2-C3-C4 8°; C3-C4-C5-N6 -127°; C4-C5-N6-O7 135°; O1-C2-C9-N10 -175°; C2-C9-N10-O11 84° | 1.38
3: O1-C2-C3-C4 -7°; C3-C4-C5-N6 128°; C4-C5-N6-O7 -146°; O1-C2-C9-N10 171°; C2-C9-N10-O11 94° | 1.44
4: O1-C2-C3-C4 -178°; C3-C4-C5-N6 127°; C4-C5-N6-O7 38°; O1-C2-C9-N10 0°; C2-C9-N10-O11 90° | 1.93
5: O1-C2-C3-C4 165°; C3-C4-C5-N6 -125°; C4-C5-N6-O7 176°; O1-C2-C9-N10 128°; C2-C9-N10-O11 130° | 4.15

## CSc1cncc(-c2ccccc2)c1

1: C1-S2-C3-C4 2°; C6-C7-C8-C9 140° | 0.00
2: C1-S2-C3-C4 120°; C6-C7-C8-C9 141° | 3.41
3: C1-S2-C3-C4 -133°; C6-C7-C8-C9 -41° | 3.46